Relaxed molecules, computed positions (Å). Atoms in no particular order

{"atoms": ["C", "H", "H", "C", "H", "H", "F", "H", "C", "C", "H", "H", "C", "H", "H", "C", "C", "H", "H", "C", "C", "H", "H", "C", "C", "H", "H", "C", "C", "H", "H", "H", "H"],
 "positions": [[-1.365, 1.324, 2.82], [3.085, -0.539, -0.816], [-0.366, 1.652, 3.108], [0.512, -0.889, -3.674], [-3.332, 0.491, 1.112], [-2.746, -1.157, 0.866], [1.565, -2.889, -4.317], [2.282, 1.934, -0.678], [1.502, -1.833, -3.485], [-0.535, -1.004, 2.463], [0.819, 1.943, 1.241], [-0.467, -1.844, 1.771], [2.36, -0.635, -1.614], [-1.31, 1.364, 0.068], [0.476, -0.706, 2.737], [0.458, 0.197, -2.806], [-1.315, 0.152, 1.841], [-1.892, 1.034, 3.73], [-3.239, -0.625, 2.477], [0.752, 1.082, 0.572], [2.433, -1.729, -2.468], [-1.891, 2.174, 2.384], [-0.314, 0.943, -2.941], [1.374, 0.342, -1.767], [-0.684, 0.579, 0.508], [-1.034, -1.353, 3.369], [-0.731, -0.271, -0.18], [-2.742, -0.313, 1.557], [1.291, 1.494, -0.802], [0.648, 2.271, -1.222], [-0.195, -1.007, -4.483], [1.403, 0.308, 0.985], [3.195, -2.486, -2.359]]}

SMILES: CC(C)(C)CCCc1ccc(F)cc1

---

{"atoms": ["N", "C", "C", "H", "C", "Br", "C", "H", "Br", "C", "H"],
 "positions": [[-0.067, 1.003, -1.235], [-0.319, 1.521, -0.03], [-0.001, -0.582, 1.042], [-0.505, 1.229, 2.09], [0.262, -1.128, -0.205], [0.567, -0.94, -3.05], [-0.298, 0.77, 1.134], [-0.546, 2.578, -0.011], [0.662, -2.957, -0.336], [0.215, -0.282, -1.318], [0.03, -1.212, 1.919]]}

SMILES: Brc1cccnc1Br